# Conformers (calculated, gas phase, atoms numbered as in the SMILES, hydrogens last, machine-learned potential, ±0.1 kcal/mol)

## CO[C@H]1CCC[C@H](C(C)C)C1

conformer	shape	relative energy (kcal/mol)
1	C1-O2-C3-C4 163°; C6-C7-C8-C9 158°; O2 on C3 equatorial; C8 on C7 axial	0.00
2	C1-O2-C3-C4 76°; C6-C7-C8-C9 159°; O2 on C3 equatorial; C8 on C7 axial	0.00
3	C1-O2-C3-C4 164°; C6-C7-C8-C9 -54°; O2 on C3 equatorial; C8 on C7 axial	0.04
4	C1-O2-C3-C4 159°; C6-C7-C8-C9 176°	0.28
5	C1-O2-C3-C4 65°; C6-C7-C8-C9 178°	0.33

## CO[C@H]1CCC[C@@H](C(C)C)C1

conformer	shape	relative energy (kcal/mol)
1	C1-O2-C3-C4 164°; C6-C7-C8-C9 67°; O2 on C3 equatorial; C8 on C7 equatorial	0.00
2	C1-O2-C3-C4 75°; C6-C7-C8-C9 -179°; O2 on C3 equatorial; C8 on C7 equatorial	0.01
3	C1-O2-C3-C4 75°; C6-C7-C8-C9 66°; O2 on C3 equatorial; C8 on C7 equatorial	0.03
4	C1-O2-C3-C4 164°; C6-C7-C8-C9 -66°; O2 on C3 equatorial; C8 on C7 equatorial	0.04
5	C1-O2-C3-C4 -65°; C6-C7-C8-C9 -180°; O2 on C3 equatorial; C8 on C7 equatorial	2.03

## COC(=O)CNC(=O)CSC

conformer	shape	relative energy (kcal/mol)
1	C1-O2-C3-O4 1°; O2-C3-C5-N6 176°; C3-C5-N6-C7 -81°; C5-N6-C7-O8 -11°; N6-C7-C9-S10 -34°	0.00
2	C1-O2-C3-O4 0°; O2-C3-C5-N6 -177°; C3-C5-N6-C7 -172°; C5-N6-C7-O8 -1°; N6-C7-C9-S10 -27°	0.95
3	C1-O2-C3-O4 1°; O2-C3-C5-N6 0°; C3-C5-N6-C7 90°; C5-N6-C7-O8 6°; N6-C7-C9-S10 35°	1.93
4	C1-O2-C3-O4 0°; O2-C3-C5-N6 179°; C3-C5-N6-C7 -179°; C5-N6-C7-O8 -1°; N6-C7-C9-S10 -37°	3.28
5	C1-O2-C3-O4 0°; O2-C3-C5-N6 179°; C3-C5-N6-C7 177°; C5-N6-C7-O8 1°; N6-C7-C9-S10 -96°	3.84

## C=C(CO/C=C\c1ccco1)OC

conformer	shape	relative energy (kcal/mol)
1	C1-C2-C3-O4 -4°; C2-C3-O4-C5 -80°; C3-O4-C5-C6 166°; C5-C6-C7-C8 2°; C1-C2-O12-C13 -1°	0.00
2	C1-C2-C3-O4 -112°; C2-C3-O4-C5 -85°; C3-O4-C5-C6 172°; C5-C6-C7-C8 1°; C1-C2-O12-C13 4°	0.77
3	C1-C2-C3-O4 -118°; C2-C3-O4-C5 70°; C3-O4-C5-C6 -170°; C5-C6-C7-C8 0°; C1-C2-O12-C13 4°	0.80
4	C1-C2-C3-O4 120°; C2-C3-O4-C5 -66°; C3-O4-C5-C6 179°; C5-C6-C7-C8 0°; C1-C2-O12-C13 -3°	0.84
5	C1-C2-C3-O4 -9°; C2-C3-O4-C5 167°; C3-O4-C5-C6 167°; C5-C6-C7-C8 -1°; C1-C2-O12-C13 -1°	1.02